**Computed tautomers (isolated molecules, 298.15 K, ±2 kJ/mol)**

tautomer A                               tautomer B                                   ΔH (A to B) (kJ/mol)  ΔG (A to B) (kJ/mol)
C=CC(CC(C)=O)SC=CS(C)=O                  C=CC(CC(=C)O)SC=CS(C)=O                      48.6                  48.7
C=CC(CC(C)=O)SC=CS(C)=O                  C=CC(C=C(C)O)SC=CS(C)=O                      49.9                  49.2
O=C(NC1CCCC1)C12CSCCC1CCCN2              OC(=NC1CCCC1)C12CSCCC1CCCN2                  74.1                  76.3
CC(C)(C)c1ccc(C=O)[nH]1                  CC(C)(C)C1=NC(C=O)C=C1                       89.7                  87.0
CC(C)(C)c1ccc(C=O)[nH]1                  CC(C)(C)C1=NC(=CO)C=C1                       60.5                  61.1
CC(C)c1ccc(C=Cc2nc([Si](C)(C)C)ns2)nc1N  CC(C)c1ccc(C=Cc2nc([Si](C)(C)C)ns2)[nH]c1=N  57.8                  57.4
CC(C)(C)CC(O)C[N+](=O)[O-]               CC(C)(C)CC(O)C=[N+]([O-])O                   52.4                  52.8
CC(=O)Nc1ccc(S)nn1                       C=C(O)Nc1ccc(=S)[nH]n1                       87.9                  92.4
CC(=O)Nc1ccc(S)nn1                       CC(O)=Nc1ccc(S)nn1                           21.9                  25.8
CC(=O)Nc1ccc(S)nn1                       C=C(O)N=c1ccc(S)n[nH]1                       120.9                 124.9
CC(=O)Nc1ccc(S)nn1                       C=C(O)Nc1ccc(S)nn1                           94.7                  98.1
COC(=O)c1cc(O)cc(S(C)(=O)=O)c1           COC(=O)C1=CC(S(C)(=O)=O)=CC(=O)C1            84.6                  80.8
COP(=O)(CC(=O)CS)OC                      COP(=O)(C=C(O)CS)OC                          7.3                   10.3
COP(=O)(CC(=O)CS)OC                      COP(=O)(CC(O)C=S)OC                          61.8                  63.1
COP(=O)(CC(=O)CS)OC                      COP(=O)(CC(O)=CS)OC                          31.1                  32.7